Computed bond strengths (gas phase, 298.15 K, from a machine-learned potential, ±2 kJ/mol):

CCC=Cc1ncsn1

bond  radicals formed                          bond dissociation enthalpy (kJ/mol)
C-C   methyl radical, [CH3] + [CH2]C=Cc1ncsn1  299.8
C-H   C[CH]C=Cc1ncsn1 + hydrogen atom, [H]     341.2
C-H   [CH2]CC=Cc1ncsn1 + hydrogen atom, [H]    426.1
C-C   ethyl radical, [CH2]C + [CH]=Cc1ncsn1    429.4
C-H   CC[C]=Cc1ncsn1 + hydrogen atom, [H]      457.5
C-H   CCC=Cc1n[c]sn1 + hydrogen atom, [H]      469.0
C-H   CCC=[C]c1ncsn1 + hydrogen atom, [H]      471.6
C-C   [CH]=CCC + [c]1ncsn1                     508.7

N#CCC=C=CS

bond  radicals formed                        bond dissociation enthalpy (kJ/mol)
C-S   [CH]=C=CCC#N + sulfanyl radical, [SH]  268.9
C-C   [CH2]C#N + [CH]=C=CS                   281.1
S-H   N#CCC=C=C[S] + hydrogen atom, [H]      339.2
C-H   N#C[CH]C=C=CS + hydrogen atom, [H]     342.6
C-H   N#CC[C]=C=CS + hydrogen atom, [H]      362.6
C-H   N#CCC=C=[C]S + hydrogen atom, [H]      368.9
C-C   [C]#N + [CH2]C=C=CS                    441.9

CN(C)C(=O)Cc1ccc(N)cc1

bond  radicals formed                                  bond dissociation enthalpy (kJ/mol)
C-C   CN(C)[C]=O + [CH2]c1ccc(N)cc1                    302.2
C-H   CN(C)C(=O)[CH]c1ccc(N)cc1 + hydrogen atom, [H]   354.9
C-N   methyl radical, [CH3] + C[N]C(=O)Cc1ccc(N)cc1    368.3
N-H   CN(C)C(=O)Cc1ccc([NH])cc1 + hydrogen atom, [H]   378.0
C-N   C[N]C + Nc1ccc(C[C]=O)cc1                        379.9
C-H   [CH2]N(C)C(=O)Cc1ccc(N)cc1 + hydrogen atom, [H]  387.0
C-C   [CH2]C(=O)N(C)C + Nc1cc[c]cc1                    421.9
C-N   CN(C)C(=O)Cc1cc[c]cc1 + amino radical, [NH2]     435.9
C-H   CN(C)C(=O)Cc1[c]cc(N)cc1 + hydrogen atom, [H]    470.2
C-H   CN(C)C(=O)Cc1c[c]c(N)cc1 + hydrogen atom, [H]    473.1

C#CCNC(=O)OCC(C)C

bond  radicals formed                               bond dissociation enthalpy (kJ/mol)
C-H   C#C[CH]NC(=O)OCC(C)C + hydrogen atom, [H]     343.0
C-N   C#C[CH2] + CC(C)COC([NH])=O                   344.1
C-C   C#CCNC(=O)O[CH2] + isopropyl radical, C[CH]C  370.5
C-C   C#CCNC(=O)OC[CH]C + methyl radical, [CH3]     373.7
C-O   C#CCNC([O])=O + [CH2]C(C)C                    380.2
C-H   C#CCNC(=O)OC[C](C)C + hydrogen atom, [H]      406.4
C-H   C#CCNC(=O)O[CH]C(C)C + hydrogen atom, [H]     412.4
C-O   C#CCN[C]=O + CC(C)C[O]                        415.6
C-N   C#CC[NH] + CC(C)CO[C]=O                       422.5
C-H   C#CCNC(=O)OCC([CH2])C + hydrogen atom, [H]    426.7
N-H   C#CC[N]C(=O)OCC(C)C + hydrogen atom, [H]      453.9
C-C   [C]#C + [CH2]NC(=O)OCC(C)C                    486.0
C-H   [C]#CCNC(=O)OCC(C)C + hydrogen atom, [H]      557.4

FCC1CCO1

bond  radicals formed                   bond dissociation enthalpy (kJ/mol)
C-C   [CH2]F + [CH]1CCO1                375.3
C-H   FC[C]1CCO1 + hydrogen atom, [H]   391.2
C-H   FCC1C[CH]O1 + hydrogen atom, [H]  401.5
C-H   F[CH]C1CCO1 + hydrogen atom, [H]  415.2
C-H   FCC1[CH]CO1 + hydrogen atom, [H]  429.2
C-F   fluorine atom, [F] + [CH2]C1CCO1  469.3

C=CCNc1cccc(CO)c1

bond  radicals formed                                bond dissociation enthalpy (kJ/mol)
C-N   allyl radical, [CH2]C=C + [NH]c1cccc(CO)c1     243.3
C-H   C=C[CH]Nc1cccc(CO)c1 + hydrogen atom, [H]      321.1
C-O   [CH2]c1cccc(NCC=C)c1 + hydroxyl radical, [OH]  339.9
C-H   C=CCNc1cccc([CH]O)c1 + hydrogen atom, [H]      349.6
N-H   C=CC[N]c1cccc(CO)c1 + hydrogen atom, [H]       372.2
C-C   vinyl radical, [CH]=C + [CH2]Nc1cccc(CO)c1     381.4
C-C   C=CCNc1c[c]ccc1 + [CH2]O                       413.2
C-N   C=CC[NH] + OCc1c[c]ccc1                        421.5
O-H   C=CCNc1cccc(C[O])c1 + hydrogen atom, [H]       437.7
C-H   C=[C]CNc1cccc(CO)c1 + hydrogen atom, [H]       450.3
C-H   [CH]=CCNc1cccc(CO)c1 + hydrogen atom, [H]      465.2
C-H   C=CCNc1c[c]cc(CO)c1 + hydrogen atom, [H]       468.9
C-H   C=CCNc1[c]ccc(CO)c1 + hydrogen atom, [H]       471.3
C-H   C=CCNc1[c]c(CO)ccc1 + hydrogen atom, [H]       472.8
C-H   C=CCNc1cc[c]c(CO)c1 + hydrogen atom, [H]       477.7

C=C(C)C(=C)C=CC

bond  radicals formed                            bond dissociation enthalpy (kJ/mol)
C-H   [CH2]C=CC(=C)C(=C)C + hydrogen atom, [H]   346.3
C-H   [CH2]C(=C)C(=C)C=CC + hydrogen atom, [H]   369.8
C-C   C=[C]C(=C)C=CC + methyl radical, [CH3]     382.3
C-C   C=[C]C + C=[C]C=CC                         417.7
C-H   C=C(C)C(=C)[C]=CC + hydrogen atom, [H]     426.2
C-C   [CH]=CC(=C)C(=C)C + methyl radical, [CH3]  428.7
C-C   C=[C]C(=C)C + [CH]=CC                      437.9
C-H   C=C(C)C(=C)C=[C]C + hydrogen atom, [H]     454.7
C-H   [CH]=C(C)C(=C)C=CC + hydrogen atom, [H]    469.0
C-H   [CH]=C(C=CC)C(=C)C + hydrogen atom, [H]    469.9

CN(C)N1CCC(Cc2ccccc2)CC1=O

bond  radicals formed                                        bond dissociation enthalpy (kJ/mol)
N-N   C[N]C + O=C1CC(Cc2ccccc2)CC[N]1                        286.3
C-N   methyl radical, [CH3] + C[N]N1CCC(Cc2ccccc2)CC1=O      291.9
C-C   CN(C)N1CC[CH]CC1=O + benzyl radical, [CH2]c1ccccc1     325.5
C-H   CN(C)N1CCC([CH]c2ccccc2)CC1=O + hydrogen atom, [H]     371.9
C-H   CN(C)N1[CH]CC(Cc2ccccc2)CC1=O + hydrogen atom, [H]     381.8
C-H   CN(C)N1CCC(Cc2ccccc2)[CH]C1=O + hydrogen atom, [H]     394.5
C-H   [CH2]N(C)N1CCC(Cc2ccccc2)CC1=O + hydrogen atom, [H]    400.4
C-H   CN(C)N1CC[C](Cc2ccccc2)CC1=O + hydrogen atom, [H]      409.0
C-H   CN(C)N1C[CH]C(Cc2ccccc2)CC1=O + hydrogen atom, [H]     417.6
C-C   [CH2]C1CCN(N(C)C)C(=O)C1 + phenyl radical, [c]1ccccc1  434.2
C-H   CN(C)N1CCC(Cc2[c]cccc2)CC1=O + hydrogen atom, [H]      470.8
C-H   CN(C)N1CCC(Cc2c[c]ccc2)CC1=O + hydrogen atom, [H]      470.8
C-H   CN(C)N1CCC(Cc2cc[c]cc2)CC1=O + hydrogen atom, [H]      472.6